## Computed reaction enthalpies from bond strengths (isolated molecules, 298.15 K, bond dissociation enthalpies in kJ/mol, from a machine-learned potential, ±3 kJ/mol)

Cc1ccnn1CCc1cccnc1 + hydrogen bromide, Br → 3-bromopyridine, Brc1cccnc1 + CCn1nccc1C: ΔH 42.5 kJ/mol
  broken: C-C in Cc1ccnn1CCc1cccnc1 448.4, Br-H in hydrogen bromide, Br 364.7
  formed: C-Br in 3-bromopyridine, Brc1cccnc1 341.8, C-H in CCn1nccc1C 428.8

O=C(O)N1CCC(C(F)(F)F)CC1=O + chlorine, ClCl → O=C1CC(C(F)(F)F)CCN1Cl + O=C(O)Cl: ΔH 62.7 kJ/mol
  broken: N-C in O=C(O)N1CCC(C(F)(F)F)CC1=O 437.5, Cl-Cl in chlorine, ClCl 242.0
  formed: N-Cl in O=C1CC(C(F)(F)F)CCN1Cl 264.8, C-Cl in O=C(O)Cl 352.0

CC(C)(C)CC(=O)NCC(N)=O + hydrogen chloride, Cl → CC(C)(C)C(Cl)C(=O)NCC(N)=O + hydrogen, [H][H]: ΔH 66.7 kJ/mol
  broken: C-H in CC(C)(C)CC(=O)NCC(N)=O 398.6, Cl-H in hydrogen chloride, Cl 431.1
  formed: C-Cl in CC(C)(C)C(Cl)C(=O)NCC(N)=O 327.6, H-H in hydrogen, [H][H] 435.4